Geometry (calculated, isolated molecules, Å, at the energy minimum)

52
C19H31NO
C 2.717 -1.878 0.641
H 3.130 -0.552 -1.039
H 3.816 1.462 2.153
H 4.123 0.665 0.626
C -2.140 -1.378 0.149
C 1.403 0.098 0.066
H 3.253 1.736 -1.561
C -4.868 -2.441 -0.218
H -4.666 -0.860 1.225
H -2.343 -2.941 -1.290
H -3.255 -0.546 -1.470
C 3.059 2.521 0.422
O -0.631 -0.959 -1.663
H -5.425 -0.353 -0.274
H 0.989 0.947 -1.843
H 1.800 3.255 -2.707
C 3.375 1.241 1.179
H 2.126 -2.790 0.696
H 0.593 4.412 -0.197
H -0.848 1.965 -0.790
C -3.740 -3.320 0.312
N 0.098 -0.470 0.429
H -2.098 -1.280 1.240
H 2.344 3.117 1.000
C -0.825 -0.919 -0.456
H 1.690 -1.433 2.513
H 2.571 4.320 -1.536
C 1.916 3.454 -1.640
H 3.956 3.133 0.309
C 1.233 1.317 -0.845
C 0.122 2.293 -0.419
H -5.828 -2.777 0.178
H 1.465 0.913 2.085
C 2.129 0.384 1.393
C 2.478 2.209 -0.954
C 2.497 -1.016 1.909
H 0.047 2.338 0.669
H 1.715 -1.557 -1.304
C -3.277 -0.501 -0.379
H -3.902 -4.360 0.025
H -1.584 -3.465 0.206
H -0.186 -0.407 1.391
C -4.630 -0.978 0.137
H -4.918 -2.542 -1.306
H -3.745 -3.290 1.406
C -2.386 -2.846 -0.202
H 3.758 -2.182 0.539
H 3.380 -0.976 2.546
H -0.188 4.038 -1.716
H -3.106 0.540 -0.096
C 0.535 3.669 -0.991
C 2.271 -1.010 -0.548
SMILES: O=C(N[C@]12CCC[C@H]1CC[C@@H]1CCC[C@@H]12)C1CCCCC1

52
C19H31NO
H -1.934 2.235 0.237
H -3.442 -1.644 1.393
H 1.050 3.811 0.718
H -2.420 -1.566 2.815
H 3.626 3.514 -0.605
H -3.034 1.259 -1.653
C 0.129 1.375 -2.248
H 2.161 -0.148 0.046
H -1.263 1.611 -3.909
C -1.242 1.199 -2.901
H 1.356 3.607 -0.991
C -1.330 -1.835 1.002
N -0.630 0.023 -0.387
C -0.307 -3.972 1.870
H -1.027 3.345 -0.792
H 0.780 -2.318 0.994
H -3.645 -3.726 2.749
C -0.091 -2.482 1.632
H 1.009 -0.602 -2.402
C -2.563 -2.085 1.865
H -1.489 -2.284 0.015
H 3.378 3.675 1.117
C -2.219 1.922 -1.938
H -1.698 -5.287 2.871
C -1.075 -0.346 0.840
H 2.823 1.840 -2.164
H 1.465 0.489 -3.690
H 4.391 1.339 0.042
C -1.386 2.320 -0.698
H -0.513 -0.710 -1.064
C -1.541 -4.216 2.731
H 0.107 -1.980 2.583
C 2.512 0.847 -1.826
H 3.370 1.340 1.477
C -0.183 1.376 -0.746
H 0.466 2.392 -2.472
H 3.343 0.173 -2.043
H -2.996 -4.072 1.157
C 2.275 0.878 -0.313
H 0.821 1.516 1.127
C 1.267 0.441 -2.617
C 3.403 1.604 0.418
C 1.555 3.178 -0.009
C 1.051 1.727 0.082
O -1.221 0.439 1.766
H -1.375 -3.785 3.723
H -2.668 2.797 -2.405
H 0.578 -4.406 2.337
H -1.495 0.140 -2.987
C -2.776 -3.576 2.107
C 3.081 3.101 0.242
H -0.437 -4.475 0.906
SMILES: O=C(N[C@]12CCC[C@@H]1CC[C@H]1CCC[C@H]12)C1CCCCC1

19
C7H9N3
H 1.381 1.134 1.694
C 0.085 -0.461 -2.242
H -0.833 0.492 2.818
H -2.427 -0.531 1.511
H -0.718 -0.718 -2.921
N -1.492 -0.531 1.127
H -0.997 1.525 1.392
C -0.171 -0.261 -0.883
C 0.914 0.055 -0.089
C 2.147 0.143 -0.742
H 1.124 -0.592 1.924
H -2.070 -1.220 -0.755
H 3.044 0.394 -0.187
C -1.558 -0.363 -0.317
N 2.333 -0.054 -2.040
H -2.115 0.540 -0.611
C -0.695 0.526 1.739
C 0.765 0.288 1.387
N 1.282 -0.366 -2.805
SMILES: c1nncc2c1CCNC2

28
C9H16N2O
H -0.167 -0.626 3.132
C -0.142 -0.960 0.401
H -0.573 -1.265 -3.917
C -0.997 0.335 0.581
O -1.610 -2.243 -1.579
H -0.882 0.892 -1.537
C 0.463 2.196 1.167
C -0.836 1.339 -0.546
H -1.627 2.099 -0.474
H 1.079 -1.562 -3.340
H 1.243 0.430 3.151
H 1.475 2.242 1.570
C -0.507 -1.805 -1.864
H -1.123 1.478 2.466
N 0.306 -1.222 -0.947
C 0.043 -1.885 -3.268
H 1.840 -0.266 0.865
C 1.042 -0.825 1.360
H -2.041 0.071 0.735
H -0.759 -1.811 0.685
H 1.438 -1.792 1.664
H -0.024 3.159 1.360
C 0.476 -0.001 2.508
H 1.105 -0.703 -1.272
H 0.692 2.702 -0.821
H -0.041 -2.912 -3.615
N 0.494 1.879 -0.267
C -0.368 1.060 1.802
SMILES: CC(=O)N[C@H]1CC[C@H]2CNC[C@H]21

28
C9H16N2O
N -1.137 -1.592 -1.914
H 2.899 -1.564 3.199
H -1.632 2.359 -1.251
C 2.690 -1.356 2.154
H -0.825 0.649 1.928
H 0.612 0.310 -1.450
C -1.186 -0.214 -2.459
C 1.256 -0.904 2.026
H -2.068 0.225 -0.070
H 1.835 0.609 0.783
C -0.453 0.568 -1.391
H 2.808 -2.285 1.598
H 0.785 2.544 0.541
H -0.711 -0.181 -3.439
H 0.033 2.691 -1.718
O 0.340 -1.486 2.582
H -0.894 2.798 0.946
C -0.218 2.137 0.406
N 1.049 0.183 1.238
C -1.010 -0.062 -0.126
H -2.209 0.168 -2.558
C -0.286 0.693 0.985
C -0.922 -1.541 -0.439
H -1.656 -2.144 0.092
C -0.595 2.051 -1.102
H 3.404 -0.626 1.777
H 0.067 -1.932 -0.198
H -1.979 -2.099 -2.138
SMILES: CC(=O)N[C@H]1CC[C@@H]2CNC[C@H]21

29
C13H9N7
C -2.678 1.022 -1.163
C -1.755 2.050 -1.028
C 1.118 -0.811 0.417
H -3.568 1.713 1.547
C 3.004 -1.642 -0.798
C -0.862 0.033 1.590
H -0.157 2.973 -2.128
H -1.675 2.656 -0.139
N -3.610 0.691 -0.193
C -0.929 2.217 -2.112
N -2.751 0.285 -2.274
N -1.009 1.461 -3.216
H 3.012 -1.153 3.791
H 0.568 -0.915 -2.786
N 0.448 -0.676 -0.760
C 2.499 -1.065 2.844
H 0.686 -0.321 3.752
H 4.017 -2.029 -0.840
C 3.129 -1.422 1.680
C 1.172 -0.588 2.824
N -1.928 0.520 -3.278
N -3.244 0.843 1.159
C 0.474 -0.453 1.641
H -4.015 -0.219 -0.364
C 1.093 -1.028 -1.846
H 4.144 -1.795 1.685
C 2.439 -1.299 0.453
N 2.360 -1.518 -1.933
C -1.983 0.470 1.476
SMILES: C(#Cc1cccc2cncnc12)NNc1ccnnn1